## Calculated isomers of C13H19NO2 (gas phase, 298.15 K, machine-learned potential, ±0.03 eV)

isomer	enthalpy above the lowest of these (eV)
CC(=O)O[C@@H](Cc1ccc(C)cc1)N(C)C	0.000
CC(C)c1cccc(C(=O)OCN(C)C)c1	0.082